Calculated positions (Å) and forces (kcal/mol/Å, ±0.2), one bond to hydrogen stretched or pressed. Atoms in the order of the SMILES, hydrogens last

| molecule | bond | relaxed length (Å) | length (Å) | force on H, away from its neighbour (kcal/mol/Å) | energy above the relaxed shape (kcal/mol) |
| --- | --- | --- | --- | --- | --- |
| C=CO[C@H](/C=C\[SiH3])C(=O)OC | C1–H13 | 1.078 | 0.949 | 155.5 | 8.8 |
| NC(=O)[C@@H]1[C@H]2C=CC=C[C@H]21 | N1–H12 | 1.002 | 1.101 | -80.1 | 4.5 |

C=CO[C@H](/C=C\[SiH3])C(=O)OC:

23
positions, forces
C 2.068 1.462 1.237 -136.0 -65.8 -9.2
C 1.992 0.252 0.683 -3.0 0.2 0.4
O 0.879 -0.509 0.513 0.0 -0.5 -0.1
C -0.333 0.028 0.973 0.2 0.6 0.9
C -1.390 -1.034 0.899 -0.1 -0.8 -0.2
C -1.242 -2.235 0.329 -0.5 0.8 0.4
Si 0.244 -2.966 -0.539 0.1 -0.6 0.0
C -0.806 1.231 0.158 -0.1 0.1 0.0
O -1.492 2.104 0.624 0.1 -0.2 0.1
O -0.422 1.155 -1.111 0.0 0.2 -0.2
C -0.867 2.244 -1.931 -0.2 0.0 0.0
H 1.219 2.004 1.624 -1.1 -1.6 -0.7
H 2.922 1.873 1.293 139.7 67.6 9.5
H 2.857 -0.266 0.297 0.1 0.1 0.1
H -0.232 0.379 2.005 -0.1 -0.2 -0.5
H -2.333 -0.742 1.351 0.3 -0.1 -0.3
H -2.121 -2.872 0.371 0.1 0.0 -0.1
H 0.705 -2.156 -1.679 0.0 0.1 -0.1
H 1.364 -3.243 0.379 0.0 0.0 -0.1
H -0.217 -4.267 -1.074 0.0 0.2 0.2
H -0.481 2.036 -2.921 0.0 0.0 -0.1
H -1.953 2.288 -1.939 0.2 -0.1 0.0
H -0.473 3.182 -1.551 0.0 0.0 0.1

NC(=O)[C@@H]1[C@H]2C=CC=C[C@H]21:

19
positions, forces
N 2.659 -1.013 1.433 24.0 -17.8 -71.0
C 1.466 -0.384 1.614 0.8 -0.1 -2.6
O 1.101 0.014 2.706 0.4 -0.3 0.6
C 0.639 -0.236 0.392 -1.3 0.3 -0.2
C -0.202 1.018 0.314 0.1 -0.6 -0.1
C -0.455 1.613 -1.002 0.0 0.0 -0.3
C -1.097 0.934 -1.973 -0.3 0.0 0.0
C -1.721 -0.349 -1.707 0.5 0.0 0.1
C -1.675 -0.907 -0.481 0.0 0.4 -0.2
C -0.856 -0.336 0.593 0.9 0.6 -0.7
H 3.285 -1.068 2.214 2.0 -0.4 -0.3
H 3.029 -1.262 0.426 -26.4 18.4 73.4
H 1.027 -0.618 -0.543 -0.1 0.1 0.3
H -0.076 1.676 1.162 0.0 0.1 0.1
H -0.126 2.630 -1.172 -0.1 0.0 0.1
H -1.246 1.391 -2.941 0.1 0.0 0.1
H -2.313 -0.808 -2.485 -0.1 0.1 0.0
H -2.264 -1.784 -0.257 -0.3 -0.4 0.1
H -1.141 -0.530 1.617 -0.2 -0.3 0.5